Computed bond dissociation enthalpies of Cc1ccc(CC(=O)OC(C)CCC#N)cc1 (isolated molecules, 298.15 K, ±3 kJ/mol):

{"bond": "C-C", "radicals_formed": "[CH2]CC(C)OC(=O)Cc1ccc(C)cc1 + [C]#N", "bond_dissociation_enthalpy_kj_per_mol": 516}
{"bond": "C-H", "radicals_formed": "Cc1c[c]c(CC(=O)OC(C)CCC#N)cc1 + hydrogen atom ([H])", "bond_dissociation_enthalpy_kj_per_mol": 472}
{"bond": "C-H", "radicals_formed": "Cc1[c]cc(CC(=O)OC(C)CCC#N)cc1 + hydrogen atom ([H])", "bond_dissociation_enthalpy_kj_per_mol": 472}
{"bond": "C-C", "radicals_formed": "methyl radical ([CH3]) + CC(CCC#N)OC(=O)Cc1cc[c]cc1", "bond_dissociation_enthalpy_kj_per_mol": 434}
{"bond": "C-H", "radicals_formed": "[CH2]C(CCC#N)OC(=O)Cc1ccc(C)cc1 + hydrogen atom ([H])", "bond_dissociation_enthalpy_kj_per_mol": 432}
{"bond": "C-O", "radicals_formed": "Cc1ccc(C[C]=O)cc1 + CC([O])CCC#N", "bond_dissociation_enthalpy_kj_per_mol": 430}
{"bond": "C-C", "radicals_formed": "Cc1cc[c]cc1 + [CH2]C(=O)OC(C)CCC#N", "bond_dissociation_enthalpy_kj_per_mol": 423}
{"bond": "C-H", "radicals_formed": "Cc1ccc(CC(=O)OC(C)[CH]CC#N)cc1 + hydrogen atom ([H])", "bond_dissociation_enthalpy_kj_per_mol": 423}
{"bond": "C-H", "radicals_formed": "C[C](CCC#N)OC(=O)Cc1ccc(C)cc1 + hydrogen atom ([H])", "bond_dissociation_enthalpy_kj_per_mol": 418}
{"bond": "C-H", "radicals_formed": "Cc1ccc(CC(=O)OC(C)C[CH]C#N)cc1 + hydrogen atom ([H])", "bond_dissociation_enthalpy_kj_per_mol": 390}
{"bond": "C-O", "radicals_formed": "Cc1ccc(CC([O])=O)cc1 + C[CH]CCC#N", "bond_dissociation_enthalpy_kj_per_mol": 389}
{"bond": "C-C", "radicals_formed": "C[CH]OC(=O)Cc1ccc(C)cc1 + [CH2]CC#N", "bond_dissociation_enthalpy_kj_per_mol": 388}
{"bond": "C-C", "radicals_formed": "Cc1ccc(CC(=O)O[CH]CCC#N)cc1 + methyl radical ([CH3])", "bond_dissociation_enthalpy_kj_per_mol": 383}
{"bond": "C-H", "radicals_formed": "[CH2]c1ccc(CC(=O)OC(C)CCC#N)cc1 + hydrogen atom ([H])", "bond_dissociation_enthalpy_kj_per_mol": 375}
{"bond": "C-C", "radicals_formed": "[CH2]C(C)OC(=O)Cc1ccc(C)cc1 + [CH2]C#N", "bond_dissociation_enthalpy_kj_per_mol": 363}
{"bond": "C-H", "radicals_formed": "Cc1ccc([CH]C(=O)OC(C)CCC#N)cc1 + hydrogen atom ([H])", "bond_dissociation_enthalpy_kj_per_mol": 362}
{"bond": "C-C", "radicals_formed": "[CH2]c1ccc(C)cc1 + CC(CCC#N)O[C]=O", "bond_dissociation_enthalpy_kj_per_mol": 345}